# Bond lengths and angles (computed, isolated molecules, atoms numbered as in the SMILES, hydrogens last)

## O=CC(C=O)/C=C/CC(=O)O

bond: length (Å)
- O1=C2: 1.205
- C2-C3: 1.515
- C3-C4: 1.522
- C4=O5: 1.205
- C3-C6: 1.498
- C6=C7: 1.331
- C7-C8: 1.493
- C8-C9: 1.507
- C9=O10: 1.202
- C9-O11: 1.347

angle: value (degrees)
- O1-C2-C3: 123.5
- C2-C3-C4: 109.8
- C2-C3-C6: 113.6
- C4-C3-C6: 109.2
- C3-C4-O5: 123.7
- C3-C6-C7: 123.3
- C6-C7-C8: 123.6
- C7-C8-C9: 112.1
- C8-C9-O10: 125.9
- C8-C9-O11: 111.2
- O10-C9-O11: 122.9

## O=CC(C=O)/C=C/c1ccccc1

bond: length (Å)
- O1=C2: 1.206
- C2-C3: 1.512
- C3-C4: 1.519
- C4=O5: 1.204
- C3-C6: 1.506
- C6=C7: 1.340
- C7-C8: 1.467
- C8:C9: 1.397
- C9:C10: 1.390
- C10:C11: 1.389
- C11:C12: 1.393
- C12:C13: 1.386
- C13:C8: 1.400

angle: value (degrees)
- O1-C2-C3: 124.0
- C2-C3-C4: 111.2
- C2-C3-C6: 110.9
- C4-C3-C6: 108.9
- C3-C4-O5: 123.3
- C3-C6-C7: 123.0
- C6-C7-C8: 126.5
- C7-C8-C9: 118.6
- C7-C8-C13: 122.9
- C9-C8-C13: 118.5
- C8-C9-C10: 121.0
- C9-C10-C11: 120.0
- C10-C11-C12: 119.6
- C11-C12-C13: 120.4

## O=C[C@H](Cl)/C=C/S

bond: length (Å)
- O1=C2: 1.202
- C2-C3: 1.519
- C3-Cl4: 1.809
- C3-C5: 1.481
- C5=C6: 1.335
- C6-S7: 1.745

angle: value (degrees)
- O1-C2-C3: 123.2
- C2-C3-Cl4: 104.5
- C2-C3-C5: 113.9
- Cl4-C3-C5: 111.5
- C3-C5-C6: 121.6
- C5-C6-S7: 127.3

## O=C[C@H](Cl)/C=C\[SiH3]

bond: length (Å)
- O1=C2: 1.202
- C2-C3: 1.518
- C3-Cl4: 1.793
- C3-C5: 1.493
- C5=C6: 1.340
- C6-Si7: 1.865

angle: value (degrees)
- O1-C2-C3: 122.5
- C2-C3-Cl4: 106.7
- C2-C3-C5: 110.6
- Cl4-C3-C5: 109.9
- C3-C5-C6: 124.8
- C5-C6-Si7: 128.6

## O=C[C@H](Cl)/C=C/c1ccccc1

bond: length (Å)
- O1=C2: 1.202
- C2-C3: 1.521
- C3-Cl4: 1.780
- C3-C5: 1.498
- C5=C6: 1.336
- C6-C7: 1.467
- C7:C8: 1.397
- C8:C9: 1.390
- C9:C10: 1.389
- C10:C11: 1.393
- C11:C12: 1.387
- C12:C7: 1.399

angle: value (degrees)
- O1-C2-C3: 122.7
- C2-C3-Cl4: 107.3
- C2-C3-C5: 108.3
- Cl4-C3-C5: 113.9
- C3-C5-C6: 126.0
- C5-C6-C7: 125.8
- C6-C7-C8: 118.6
- C6-C7-C12: 122.9
- C8-C7-C12: 118.5
- C7-C8-C9: 121.0
- C8-C9-C10: 120.0
- C9-C10-C11: 119.6
- C10-C11-C12: 120.3
- C11-C12-C7: 120.6

## O=C[C@H](Cl)/C=C\c1ccccc1

bond: length (Å)
- O1=C2: 1.204
- C2-C3: 1.517
- C3-Cl4: 1.795
- C3-C5: 1.493
- C5=C6: 1.340
- C6-C7: 1.470
- C7:C8: 1.399
- C8:C9: 1.391
- C9:C10: 1.390
- C10:C11: 1.392
- C11:C12: 1.387
- C12:C7: 1.400

angle: value (degrees)
- O1-C2-C3: 122.8
- C2-C3-Cl4: 106.6
- C2-C3-C5: 110.8
- Cl4-C3-C5: 109.5
- C3-C5-C6: 125.6
- C5-C6-C7: 128.2
- C6-C7-C8: 123.1
- C6-C7-C12: 118.2
- C8-C7-C12: 118.7
- C7-C8-C9: 120.3
- C8-C9-C10: 120.4
- C9-C10-C11: 119.7
- C10-C11-C12: 120.0
- C11-C12-C7: 120.9